Bond dissociation enthalpy by substituent (calculated, isolated molecules, 298.15 K, ±2 kJ/mol)

{"substituent": "phenyl", "molecule": "NC(Cc1ccccc1)CC(F)(F)F", "product": "NC([CH]c1ccccc1)CC(F)(F)F + [H]", "bond_dissociation_enthalpy_kj_per_mol": 375}
{"substituent": "hydroxy", "molecule": "NC(CO)CC(F)(F)F", "product": "NC([CH]O)CC(F)(F)F + [H]", "bond_dissociation_enthalpy_kj_per_mol": 396}
{"substituent": "cyano", "molecule": "N#CCC(N)CC(F)(F)F", "product": "N#C[CH]C(N)CC(F)(F)F + [H]", "bond_dissociation_enthalpy_kj_per_mol": 396}
{"substituent": "methoxy", "molecule": "COCC(N)CC(F)(F)F", "product": "CO[CH]C(N)CC(F)(F)F + [H]", "bond_dissociation_enthalpy_kj_per_mol": 403}
{"substituent": "nitro", "molecule": "NC(C[N+](=O)[O-])CC(F)(F)F", "product": "NC([CH][N+](=O)[O-])CC(F)(F)F + [H]", "bond_dissociation_enthalpy_kj_per_mol": 407}
{"substituent": "cyclopropyl", "molecule": "NC(CC1CC1)CC(F)(F)F", "product": "NC([CH]C1CC1)CC(F)(F)F + [H]", "bond_dissociation_enthalpy_kj_per_mol": 412}
{"substituent": "acetoxy", "molecule": "CC(=O)OCC(N)CC(F)(F)F", "product": "CC(=O)O[CH]C(N)CC(F)(F)F + [H]", "bond_dissociation_enthalpy_kj_per_mol": 418}
{"substituent": "H", "molecule": "CC(N)CC(F)(F)F", "product": "[CH2]C(N)CC(F)(F)F + [H]", "bond_dissociation_enthalpy_kj_per_mol": 429}

{"substituent": "tert-butyl", "molecule": "CC(C)(C)CC(=O)c1cccc(CO)c1", "product": "CC(C)(C)C[C]=O + OCc1c[c]ccc1", "bond_dissociation_enthalpy_kj_per_mol": 404}
{"substituent": "chloro", "molecule": "O=C(CCl)c1cccc(CO)c1", "product": "O=[C]CCl + OCc1c[c]ccc1", "bond_dissociation_enthalpy_kj_per_mol": 408}
{"substituent": "fluoro", "molecule": "O=C(CF)c1cccc(CO)c1", "product": "O=[C]CF + OCc1c[c]ccc1", "bond_dissociation_enthalpy_kj_per_mol": 408}
{"substituent": "H", "molecule": "CC(=O)c1cccc(CO)c1", "product": "C[C]=O + OCc1c[c]ccc1", "bond_dissociation_enthalpy_kj_per_mol": 409}
{"substituent": "ethyl", "molecule": "CCCC(=O)c1cccc(CO)c1", "product": "CCC[C]=O + OCc1c[c]ccc1", "bond_dissociation_enthalpy_kj_per_mol": 409}
{"substituent": "trifluoromethyl", "molecule": "O=C(CC(F)(F)F)c1cccc(CO)c1", "product": "O=[C]CC(F)(F)F + OCc1c[c]ccc1", "bond_dissociation_enthalpy_kj_per_mol": 411}
{"substituent": "aminomethyl", "molecule": "NCCC(=O)c1cccc(CO)c1", "product": "NCC[C]=O + OCc1c[c]ccc1", "bond_dissociation_enthalpy_kj_per_mol": 412}
{"substituent": "nitro", "molecule": "O=C(C[N+](=O)[O-])c1cccc(CO)c1", "product": "O=[C]C[N+](=O)[O-] + OCc1c[c]ccc1", "bond_dissociation_enthalpy_kj_per_mol": 417}

{"substituent": "ethynyl", "molecule": "C#CCOC(=O)C(O)C(=O)OC", "product": "C#C[CH2] + COC(=O)C(O)C([O])=O", "bond_dissociation_enthalpy_kj_per_mol": 316}
{"substituent": "formyl", "molecule": "COC(=O)C(O)C(=O)OCC=O", "product": "COC(=O)C(O)C([O])=O + [CH2]C=O", "bond_dissociation_enthalpy_kj_per_mol": 343}
{"substituent": "methylthio", "molecule": "COC(=O)C(O)C(=O)OCSC", "product": "COC(=O)C(O)C([O])=O + [CH2]SC", "bond_dissociation_enthalpy_kj_per_mol": 348}
{"substituent": "trifluoromethyl", "molecule": "COC(=O)C(O)C(=O)OCC(F)(F)F", "product": "COC(=O)C(O)C([O])=O + [CH2]C(F)(F)F", "bond_dissociation_enthalpy_kj_per_mol": 372}
{"substituent": "nitro", "molecule": "COC(=O)C(O)C(=O)OC[N+](=O)[O-]", "product": "COC(=O)C(O)C([O])=O + [CH2][N+](=O)[O-]", "bond_dissociation_enthalpy_kj_per_mol": 373}
{"substituent": "aminomethyl", "molecule": "COC(=O)C(O)C(=O)OCCN", "product": "COC(=O)C(O)C([O])=O + [CH2]CN", "bond_dissociation_enthalpy_kj_per_mol": 384}
{"substituent": "benzyl", "molecule": "COC(=O)C(O)C(=O)OCCc1ccccc1", "product": "COC(=O)C(O)C([O])=O + [CH2]Cc1ccccc1", "bond_dissociation_enthalpy_kj_per_mol": 391}
{"substituent": "fluoro", "molecule": "COC(=O)C(O)C(=O)OCF", "product": "COC(=O)C(O)C([O])=O + [CH2]F", "bond_dissociation_enthalpy_kj_per_mol": 396}